Computed effects of one substituent (isolated molecules, 298.15 K, ±0.02 eV)

Bond dissociation enthalpy:

{"substituent": "silyl", "molecule": "OC([SiH3])Cc1ccc(F)cc1", "product": "OC([SiH3])[CH]c1ccc(F)cc1 + [H]", "bond_dissociation_enthalpy_ev": 3.864}
{"substituent": "fluoromethyl", "molecule": "OC(CF)Cc1ccc(F)cc1", "product": "OC([CH]c1ccc(F)cc1)CF + [H]", "bond_dissociation_enthalpy_ev": 3.894}
{"substituent": "H", "molecule": "OCCc1ccc(F)cc1", "product": "OC[CH]c1ccc(F)cc1 + [H]", "bond_dissociation_enthalpy_ev": 3.921}
{"substituent": "4-cyanophenyl", "molecule": "N#Cc1ccc(C(O)Cc2ccc(F)cc2)cc1", "product": "N#Cc1ccc(C(O)[CH]c2ccc(F)cc2)cc1 + [H]", "bond_dissociation_enthalpy_ev": 3.943}
{"substituent": "acetamido", "molecule": "CC(=O)NC(O)Cc1ccc(F)cc1", "product": "CC(=O)NC(O)[CH]c1ccc(F)cc1 + [H]", "bond_dissociation_enthalpy_ev": 3.982}
{"substituent": "methoxycarbonyl", "molecule": "COC(=O)C(O)Cc1ccc(F)cc1", "product": "COC(=O)C(O)[CH]c1ccc(F)cc1 + [H]", "bond_dissociation_enthalpy_ev": 3.987}

{"substituent": "acetyl", "molecule": "CC(=O)N1CCC(O)CC1=O", "product": "CC(=O)N1C[CH]C(O)CC1=O + [H]", "bond_dissociation_enthalpy_ev": 4.334}
{"substituent": "methoxycarbonyl", "molecule": "COC(=O)N1CCC(O)CC1=O", "product": "COC(=O)N1C[CH]C(O)CC1=O + [H]", "bond_dissociation_enthalpy_ev": 4.368}
{"substituent": "isopropyl", "molecule": "CC(C)N1CCC(O)CC1=O", "product": "CC(C)N1C[CH]C(O)CC1=O + [H]", "bond_dissociation_enthalpy_ev": 4.370}
{"substituent": "dimethylamino", "molecule": "CN(C)N1CCC(O)CC1=O", "product": "CN(C)N1C[CH]C(O)CC1=O + [H]", "bond_dissociation_enthalpy_ev": 4.371}
{"substituent": "benzyl", "molecule": "O=C1CC(O)CCN1Cc1ccccc1", "product": "O=C1CC(O)[CH]CN1Cc1ccccc1 + [H]", "bond_dissociation_enthalpy_ev": 4.374}
{"substituent": "aminomethyl", "molecule": "NCN1CCC(O)CC1=O", "product": "NCN1C[CH]C(O)CC1=O + [H]", "bond_dissociation_enthalpy_ev": 4.390}
{"substituent": "hydroxymethyl", "molecule": "O=C1CC(O)CCN1CO", "product": "O=C1CC(O)[CH]CN1CO + [H]", "bond_dissociation_enthalpy_ev": 4.397}
{"substituent": "formyl", "molecule": "O=CN1CCC(O)CC1=O", "product": "O=CN1C[CH]C(O)CC1=O + [H]", "bond_dissociation_enthalpy_ev": 4.400}
{"substituent": "cyano", "molecule": "N#CN1CCC(O)CC1=O", "product": "N#CN1C[CH]C(O)CC1=O + [H]", "bond_dissociation_enthalpy_ev": 4.402}
{"substituent": "bromo", "molecule": "O=C1CC(O)CCN1Br", "product": "O=C1CC(O)[CH]CN1Br + [H]", "bond_dissociation_enthalpy_ev": 4.415}
{"substituent": "cyclopropyl", "molecule": "O=C1CC(O)CCN1C1CC1", "product": "O=C1CC(O)[CH]CN1C1CC1 + [H]", "bond_dissociation_enthalpy_ev": 4.416}
{"substituent": "nitro", "molecule": "O=C1CC(O)CCN1[N+](=O)[O-]", "product": "O=C1CC(O)[CH]CN1[N+](=O)[O-] + [H]", "bond_dissociation_enthalpy_ev": 4.430}

Proton affinity:

{"substituent": "H", "molecule": "OCc1ccncn1", "product": "OCc1ccnc[nH+]1", "proton_affinity_ev": 9.472}
{"substituent": "acetoxy", "molecule": "CC(=O)Oc1nccc(CO)n1", "product": "CC(=O)Oc1nccc(CO)[nH+]1", "proton_affinity_ev": 9.641}
{"substituent": "methyl", "molecule": "Cc1nccc(CO)n1", "product": "Cc1nccc(CO)[nH+]1", "proton_affinity_ev": 9.675}
{"substituent": "vinyl", "molecule": "C=Cc1nccc(CO)n1", "product": "C=Cc1nccc(CO)[nH+]1", "proton_affinity_ev": 9.696}
{"substituent": "amino", "molecule": "Nc1nccc(CO)n1", "product": "Nc1nccc(CO)[nH+]1", "proton_affinity_ev": 9.717}
{"substituent": "hydroxymethyl", "molecule": "OCc1ccnc(CO)n1", "product": "OCc1ccnc(CO)[nH+]1", "proton_affinity_ev": 9.736}
{"substituent": "isopropyl", "molecule": "CC(C)c1nccc(CO)n1", "product": "CC(C)c1nccc(CO)[nH+]1", "proton_affinity_ev": 9.777}
{"substituent": "cyclopropyl", "molecule": "OCc1ccnc(C2CC2)n1", "product": "OCc1ccnc(C2CC2)[nH+]1", "proton_affinity_ev": 9.811}
{"substituent": "benzyl", "molecule": "OCc1ccnc(Cc2ccccc2)n1", "product": "OCc1ccnc(Cc2ccccc2)[nH+]1", "proton_affinity_ev": 9.886}
{"substituent": "aminomethyl", "molecule": "NCc1nccc(CO)n1", "product": "NCc1nccc(CO)[nH+]1", "proton_affinity_ev": 9.972}
{"substituent": "acetamido", "molecule": "CC(=O)Nc1nccc(CO)n1", "product": "CC(=O)Nc1nccc(CO)[nH+]1", "proton_affinity_ev": 9.986}
{"substituent": "dimethylamino", "molecule": "CN(C)c1nccc(CO)n1", "product": "CN(C)c1nccc(CO)[nH+]1", "proton_affinity_ev": 9.995}